## Enthalpies of homolysis (calculated, gas phase, 298.15 K, some bonds left out, from a machine-learned potential, ±0.5 kcal/mol)

### NN1CCC([N+](=O)[O-])CC1

bond: radicals formed; enthalpy of homolysis (kcal/mol)
N-N: amino radical ([NH2]) + O=[N+]([O-])C1CC[N]CC1; 65.0
N-H: [NH]N1CCC([N+](=O)[O-])CC1 + hydrogen atom ([H]); 82.3
C-H: NN1[CH]CC([N+](=O)[O-])CC1 + hydrogen atom ([H]); 92.7
C-H: NN1C[CH]C([N+](=O)[O-])CC1 + hydrogen atom ([H]); 100.4
C-N: NN1CC[CH]CC1 + O=[N+][O-]; 62.4

### NN1CCC(c2ccccc2)CC1

N-N: amino radical ([NH2]) + c1ccc(C2CC[N]CC2)cc1; 64.4
C-C: NN1CC[CH]CC1 + phenyl radical ([c]1ccccc1); 102.2
N-H: [NH]N1CCC(c2ccccc2)CC1 + hydrogen atom ([H]); 81.4
C-H: NN1[CH]CC(c2ccccc2)CC1 + hydrogen atom ([H]); 92.8
C-H: NN1C[CH]C(c2ccccc2)CC1 + hydrogen atom ([H]); 100.1
C-H: NN1CC[C](c2ccccc2)CC1 + hydrogen atom ([H]); 88.6
C-H: NN1CCC(c2[c]cccc2)CC1 + hydrogen atom ([H]); 112.0
C-H: NN1CCC(c2c[c]ccc2)CC1 + hydrogen atom ([H]); 112.4
C-H: NN1CCC(c2cc[c]cc2)CC1 + hydrogen atom ([H]); 112.9

### O=C(O)C1CCN(Br)CC1

C-O: O=[C]C1CCN(Br)CC1 + hydroxyl radical ([OH]); 109.5
C-C: O=[C]O + BrN1CC[CH]CC1; 91.7
Br-N: O=C(O)C1CC[N]CC1 + bromine atom ([Br]); 49.1
O-H: [O]C(=O)C1CCN(Br)CC1 + hydrogen atom ([H]); 109.5
C-H: O=C(O)[C]1CCN(Br)CC1 + hydrogen atom ([H]); 91.2
C-H: O=C(O)C1[CH]CN(Br)CC1 + hydrogen atom ([H]); 100.9

### O=C(O)C1CCN(C(=O)O)CC1

C-O: O=[C]C1CCN(C(=O)O)CC1 + hydroxyl radical ([OH]); 109.4
C-C: O=[C]O + O=C(O)N1CC[CH]CC1; 91.4
C-N: O=C(O)C1CC[N]CC1 + O=[C]O; 97.7
C-O: O=[C]N1CCC(C(=O)O)CC1 + hydroxyl radical ([OH]); 107.8
O-H: [O]C(=O)C1CCN(C(=O)O)CC1 + hydrogen atom ([H]); 109.5
C-H: O=C(O)[C]1CCN(C(=O)O)CC1 + hydrogen atom ([H]); 90.8
C-H: O=C(O)C1[CH]CN(C(=O)O)CC1 + hydrogen atom ([H]); 101.3
C-H: O=C(O)C1C[CH]N(C(=O)O)CC1 + hydrogen atom ([H]); 94.7
O-H: [O]C(=O)N1CCC(C(=O)O)CC1 + hydrogen atom ([H]); 108.1

### O=C(O)C1CCN(C(F)(F)F)CC1

C-O: O=[C]C1CCN(C(F)(F)F)CC1 + hydroxyl radical ([OH]); 109.5
C-C: O=[C]O + FC(F)(F)N1CC[CH]CC1; 91.7
C-N: O=C(O)C1CC[N]CC1 + F[C](F)F; 97.6
C-F: O=C(O)C1CCN([C](F)F)CC1 + fluorine atom ([F]); 125.2
O-H: [O]C(=O)C1CCN(C(F)(F)F)CC1 + hydrogen atom ([H]); 109.7
C-H: O=C(O)[C]1CCN(C(F)(F)F)CC1 + hydrogen atom ([H]); 91.3
C-H: O=C(O)C1[CH]CN(C(F)(F)F)CC1 + hydrogen atom ([H]); 101.4
C-H: O=C(O)C1C[CH]N(C(F)(F)F)CC1 + hydrogen atom ([H]); 95.2

### O=C(O)C1CCN(CO)CC1

C-O: O=[C]C1CCN(CO)CC1 + hydroxyl radical ([OH]); 109.2
C-C: O=[C]O + OCN1CC[CH]CC1; 92.0
C-N: O=C(O)C1CC[N]CC1 + [CH2]O; 82.9
C-O: [CH2]N1CCC(C(=O)O)CC1 + hydroxyl radical ([OH]); 90.5
O-H: [O]C(=O)C1CCN(CO)CC1 + hydrogen atom ([H]); 109.3
C-H: O=C(O)[C]1CCN(CO)CC1 + hydrogen atom ([H]); 90.9
C-H: O=C(O)C1[CH]CN(CO)CC1 + hydrogen atom ([H]); 101.2
C-H: O=C(O)C1C[CH]N(CO)CC1 + hydrogen atom ([H]); 93.4
C-H: O=C(O)C1CCN([CH]O)CC1 + hydrogen atom ([H]); 93.9
O-H: [O]CN1CCC(C(=O)O)CC1 + hydrogen atom ([H]); 104.9